Tautomeric equilibria, calculated (isolated molecules, 298.15 K, from a machine-learned potential, ±0.4 kcal/mol)

tautomer A: tautomer B | ΔH (A to B) (kcal/mol) | ΔG (A to B) (kcal/mol)
- O=C1C=NC=CC1F: Oc1cnccc1F | -27.6 | -26.9